# Computed conformers of COC(=O)c1ccnc(/C=N/O)n1 (gas phase, atoms numbered as in the SMILES, hydrogens last, ±0.1 kcal/mol)

conformer	shape	energy above the lowest (kcal/mol)
1	C1-O2-C3-O4 0°; O2-C3-C5-C6 -180°; N8-C9-C10-N11 0°; C10-N11-O12-H20 180°	0.00
2	C1-O2-C3-O4 0°; O2-C3-C5-C6 180°; N8-C9-C10-N11 180°; C10-N11-O12-H20 -180°	0.11
3	C1-O2-C3-O4 0°; O2-C3-C5-C6 0°; N8-C9-C10-N11 0°; C10-N11-O12-H20 180°	1.20